Geometry and vibrations, computed (isolated molecules, Å, at the energy minimum):

C[C@@H]1N[C@@H]2O[C@](Cl)(S(N)(=O)=O)N(C(F)(F)C(C)(C)C)[C@@]2(Br)[C@@H]1C, C12H21BrClF2N3O3S

Frequencies (harmonic, cm-1): 54, 62, 82, 88, 100, 106, 118, 147, 156, 163, 168, 178, 204, 207, 212, 226, 235, 251, 257, 262, 270, 279, 284, 293, 314, 322, 337, 349, 365, 384, 392, 401, 423, 436, 470, 474, 488, 507, 512, 526, 571, 586, 598, 630, 665, 671, 682, 721, 759, 803, 846, 868, 893, 905, 929, 957, 966, 968, 975, 1002, 1041, 1043, 1045, 1054, 1061, 1094, 1096, 1106, 1123, 1128, 1140, 1156, 1184, 1206, 1228, 1232, 1259, 1268, 1278, 1282, 1301, 1316, 1329, 1355, 1370, 1390, 1404, 1412, 1415, 1425, 1434, 1442, 1454, 1488, 1490, 1495, 1495, 1497, 1505, 1511, 1514, 1518, 1522, 1532, 1589, 2999, 3035, 3037, 3049, 3050, 3057, 3058, 3062, 3111, 3126, 3128, 3130, 3133, 3136, 3139, 3140, 3158, 3189, 3480, 3532, 3643
Zero-point energy: 218.3 kcal/mol
Entropy at 298.15 K (vibrations below 60 cm^-1 counted as 60): 670.1 J/(mol K)
Rotational constants (GHz): 0.276, 0.196, 0.165

44
C[C@@H]1N[C@@H]2O[C@](Cl)(S(N)(=O)=O)N(C(F)(F)C(C)(C)C)[C@@]2(Br)[C@@H]1C C12H21BrClF2N3O3S
C 4.4956 -0.2481 0.0127
C 3.2135 -0.3555 0.8119
N 2.7339 -1.7779 0.8105
C 1.3344 -1.5375 0.8656
O 0.3748 -2.5346 0.5915
C -0.8015 -1.8004 0.5133
Cl -1.5252 -1.6963 2.1749
S -1.9635 -2.8826 -0.4490
N -1.3299 -2.9434 -1.9320
O -1.8083 -4.1612 0.1424
O -3.2155 -2.2205 -0.5192
N -0.4263 -0.4646 0.0115
C -1.2575 0.5073 -0.6745
F -0.3588 1.3439 -1.2524
F -1.9072 -0.0868 -1.7166
C -2.2445 1.3676 0.1347
C -2.6583 2.5427 -0.7615
C -1.5279 1.9011 1.3733
C -3.5138 0.6117 0.5198
C 0.9896 -0.4488 -0.1218
Br 1.5436 -1.0559 -1.9761
C 2.0063 0.5987 0.3465
C 2.4216 1.7462 -0.5520
H 5.2166 -0.9645 0.4039
H 4.3278 -0.4636 -1.0414
H 4.9288 0.7459 0.0964
H 3.4266 -0.0989 1.8500
H 2.9598 -2.1843 -0.0931
H 1.1119 -1.1290 1.8598
H -1.3609 -2.0568 -2.4160
H -0.4181 -3.3791 -1.9505
H -3.4157 3.1222 -0.2359
H -1.8216 3.1987 -0.9891
H -3.0918 2.1909 -1.6964
H -1.2807 1.1007 2.0681
H -2.1837 2.6057 1.8835
H -0.6138 2.4317 1.1027
H -4.0400 0.2540 -0.3616
H -3.3260 -0.2365 1.1668
H -4.1629 1.3069 1.0524
H 1.5670 1.0195 1.2553
H 3.2091 2.3173 -0.0608
H 2.8018 1.3943 -1.5076
H 1.5907 2.4194 -0.7399

C[C@@H]1N[C@@H]2O[C@](Cl)(S(N)(=O)=O)N(C(F)(F)C(C)(C)C)[C@]2(Br)[C@H]1C, C12H21BrClF2N3O3S

Frequencies (harmonic, cm-1): 26, 65, 72, 80, 95, 100, 126, 131, 141, 148, 176, 181, 190, 210, 221, 232, 247, 253, 257, 262, 273, 282, 285, 293, 299, 321, 338, 346, 356, 371, 376, 385, 424, 432, 436, 460, 477, 498, 516, 525, 554, 573, 579, 624, 664, 676, 696, 738, 779, 802, 837, 840, 864, 889, 896, 936, 958, 960, 967, 975, 1017, 1041, 1048, 1062, 1071, 1076, 1102, 1108, 1127, 1130, 1137, 1152, 1154, 1192, 1208, 1215, 1245, 1257, 1271, 1281, 1309, 1323, 1335, 1354, 1367, 1398, 1406, 1412, 1417, 1418, 1437, 1442, 1443, 1470, 1488, 1494, 1497, 1501, 1504, 1508, 1511, 1511, 1518, 1532, 1600, 3032, 3044, 3045, 3048, 3049, 3057, 3066, 3103, 3114, 3119, 3122, 3125, 3136, 3138, 3138, 3140, 3162, 3184, 3530, 3606, 3643
Zero-point energy: 217.9 kcal/mol
Entropy at 298.15 K (vibrations below 60 cm^-1 counted as 60): 676.3 J/(mol K)
Rotational constants (GHz): 0.253, 0.214, 0.162

44
C[C@@H]1N[C@@H]2O[C@](Cl)(S(N)(=O)=O)N(C(F)(F)C(C)(C)C)[C@]2(Br)[C@H]1C C12H21BrClF2N3O3S
C -0.2919 0.1674 3.9156
C -0.1993 1.3777 2.9986
N -1.4781 1.7846 2.4117
C -1.6197 1.2874 1.1226
O -1.9547 -0.1437 1.0678
C -1.3831 -0.6643 -0.0567
Cl -2.6634 -0.6797 -1.3938
S -1.1103 -2.4501 0.4172
N -2.5754 -2.8883 0.9616
O -0.8445 -3.2338 -0.7346
O -0.2384 -2.3931 1.5394
N -0.2590 0.1483 -0.3808
C 0.9230 -0.2723 -1.1177
F 1.3818 -1.4410 -0.5994
F 1.8593 0.6556 -0.7952
C 0.8724 -0.3857 -2.6559
C 0.1786 0.8358 -3.2497
C 2.3259 -0.4325 -3.1466
C 0.1878 -1.6693 -3.1221
C -0.2149 1.2830 0.5312
Br -0.0134 3.0017 -0.3917
C 0.7194 1.1362 1.7714
C 1.9589 2.0130 1.8461
H -0.6309 -0.7106 3.3692
H -0.9766 0.3654 4.7416
H 0.6871 -0.0539 4.3424
H 0.1865 2.2241 3.5696
H -2.2924 1.7371 3.0025
H -2.3685 1.8067 0.5289
H -3.2575 -2.9547 0.2188
H -2.8866 -2.3248 1.7403
H 0.6762 1.7580 -2.9557
H 0.2151 0.7601 -4.3364
H -0.8648 0.8930 -2.9456
H 2.8481 0.5024 -2.9590
H 2.8768 -1.2441 -2.6733
H 2.3173 -0.6111 -4.2210
H 0.6879 -2.5507 -2.7298
H 0.2426 -1.6940 -4.2105
H -0.8575 -1.7189 -2.8400
H 1.0236 0.0881 1.7692
H 1.6851 3.0644 1.9107
H 2.5142 1.7517 2.7476
H 2.6132 1.8748 0.9914